Calculated positions (Å), a relaxed molecule. Atoms in the order of the SMILES, hydrogens last

# C=C[C@H](OC(C)=O)S/C=C\c1ccccc1

30
C=C[C@H](OC(C)=O)S/C=C\c1ccccc1
C -3.239 0.590 -2.230
C -2.016 0.125 -2.475
C -1.398 -1.053 -1.801
O -2.332 -1.616 -0.887
C -2.176 -2.941 -0.629
C -3.131 -3.382 0.435
O -1.369 -3.633 -1.186
S 0.167 -0.635 -0.970
C -0.397 0.661 0.058
C 0.339 1.454 0.854
C 1.782 1.477 1.089
C 2.331 2.625 1.677
C 3.691 2.728 1.923
C 4.539 1.674 1.594
C 4.008 0.522 1.026
C 2.646 0.420 0.775
H -3.884 0.120 -1.502
H -3.614 1.449 -2.765
H -1.376 0.608 -3.202
H -1.097 -1.809 -2.525
H -3.139 -4.465 0.486
H -2.802 -2.974 1.389
H -4.127 -2.998 0.233
H -1.467 0.817 0.017
H -0.220 2.215 1.387
H 1.674 3.445 1.937
H 4.091 3.627 2.371
H 5.601 1.750 1.783
H 4.657 -0.307 0.781
H 2.259 -0.498 0.358

Bonds of each atom but hydrogen, with their lengths:
C1: C2 1.331, H17 1.080, H18 1.079
C2: C1 1.331, C3 1.491, H19 1.082
C3: C2 1.491, O4 1.423, S8 1.821, H20 1.089
O4: C3 1.423, C5 1.359
C5: O4 1.359, C6 1.496, O7 1.200
C6: C5 1.496, H21 1.084, H22 1.088, H23 1.086
O7: C5 1.200
S8: C3 1.821, C9 1.748
C9: S8 1.748, C10 1.343, H24 1.082
C10: C9 1.343, C11 1.462, H25 1.084
C11: C10 1.462, C12 1.402, C16 1.401
C12: C11 1.402, C13 1.386, H26 1.082
C13: C12 1.386, C14 1.392, H27 1.081
C14: C13 1.392, C15 1.390, H28 1.081
C15: C14 1.390, C16 1.389, H29 1.081
C16: C11 1.401, C15 1.389, H30 1.080

Angles: C1–C2–C3 125°, C2–C3–O4 109°, C2–C3–S8 112°, O4–C3–S8 111°, C3–O4–C5 116°, O4–C5–C6 110°, O4–C5–O7 123°, C6–C5–O7 126°, C3–S8–C9 99°, S8–C9–C10 128°, C9–C10–C11 130°, C10–C11–C12 118°, C10–C11–C16 124°, C12–C11–C16 118°, C11–C12–C13 121°, C12–C13–C14 120°, C13–C14–C15 119°, C14–C15–C16 121°, C11–C16–C15 121°

C3 [C@H]: H20, O4, S8 anticlockwise seen from C2
C9=C10 Z: S8 and C11 on the same side